Effects of one substituent (calculated, isolated molecules, 298.15 K, from a machine-learned potential, ±0.5 kcal/mol)

**Bond dissociation enthalpy**

| substituent | molecule | product | bond dissociation enthalpy (kcal/mol) |
| --- | --- | --- | --- |
| aminomethyl | NCc1cccc(C(=O)NCC(=O)O)c1 | NCc1cccc(C(=O)[N]CC(=O)O)c1 + [H] | 107.5 |
| acetamido | CC(=O)Nc1cccc(C(=O)NCC(=O)O)c1 | CC(=O)Nc1cccc(C(=O)[N]CC(=O)O)c1 + [H] | 107.8 |
| dimethylamino | CN(C)c1cccc(C(=O)NCC(=O)O)c1 | CN(C)c1cccc(C(=O)[N]CC(=O)O)c1 + [H] | 107.9 |
| isopropyl | CC(C)c1cccc(C(=O)NCC(=O)O)c1 | CC(C)c1cccc(C(=O)[N]CC(=O)O)c1 + [H] | 108.2 |
| tert-butyl | CC(C)(C)c1cccc(C(=O)NCC(=O)O)c1 | CC(C)(C)c1cccc(C(=O)[N]CC(=O)O)c1 + [H] | 108.3 |
| ethyl | CCc1cccc(C(=O)NCC(=O)O)c1 | CCc1cccc(C(=O)[N]CC(=O)O)c1 + [H] | 108.3 |
| methyl | Cc1cccc(C(=O)NCC(=O)O)c1 | Cc1cccc(C(=O)[N]CC(=O)O)c1 + [H] | 108.4 |
| carboxy | O=C(O)CNC(=O)c1cccc(C(=O)O)c1 | O=C(O)C[N]C(=O)c1cccc(C(=O)O)c1 + [H] | 108.4 |
| amino | Nc1cccc(C(=O)NCC(=O)O)c1 | Nc1cccc(C(=O)[N]CC(=O)O)c1 + [H] | 108.5 |
| H | O=C(O)CNC(=O)c1ccccc1 | O=C(O)C[N]C(=O)c1ccccc1 + [H] | 108.5 |
| fluoro | O=C(O)CNC(=O)c1cccc(F)c1 | O=C(O)C[N]C(=O)c1cccc(F)c1 + [H] | 108.6 |
| carbamoyl | NC(=O)c1cccc(C(=O)NCC(=O)O)c1 | NC(=O)c1cccc(C(=O)[N]CC(=O)O)c1 + [H] | 108.6 |
| nitro | O=C(O)CNC(=O)c1cccc([N+](=O)[O-])c1 | O=C(O)C[N]C(=O)c1cccc([N+](=O)[O-])c1 + [H] | 108.7 |
| hydroxymethyl | O=C(O)CNC(=O)c1cccc(CO)c1 | O=C(O)C[N]C(=O)c1cccc(CO)c1 + [H] | 108.7 |
| methylthio | CSc1cccc(C(=O)NCC(=O)O)c1 | CSc1cccc(C(=O)[N]CC(=O)O)c1 + [H] | 108.8 |
| acetoxy | CC(=O)Oc1cccc(C(=O)NCC(=O)O)c1 | CC(=O)Oc1cccc(C(=O)[N]CC(=O)O)c1 + [H] | 108.9 |
| hydroxy | O=C(O)CNC(=O)c1cccc(O)c1 | O=C(O)C[N]C(=O)c1cccc(O)c1 + [H] | 108.9 |
| methoxycarbonyl | COC(=O)c1cccc(C(=O)NCC(=O)O)c1 | COC(=O)c1cccc(C(=O)[N]CC(=O)O)c1 + [H] | 109.0 |
| mercapto | O=C(O)CNC(=O)c1cccc(S)c1 | O=C(O)C[N]C(=O)c1cccc(S)c1 + [H] | 109.1 |
| acetyl | CC(=O)c1cccc(C(=O)NCC(=O)O)c1 | CC(=O)c1cccc(C(=O)[N]CC(=O)O)c1 + [H] | 109.2 |
| bromo | O=C(O)CNC(=O)c1cccc(Br)c1 | O=C(O)C[N]C(=O)c1cccc(Br)c1 + [H] | 109.2 |
| chloro | O=C(O)CNC(=O)c1cccc(Cl)c1 | O=C(O)C[N]C(=O)c1cccc(Cl)c1 + [H] | 109.2 |
| methoxy | COc1cccc(C(=O)NCC(=O)O)c1 | COc1cccc(C(=O)[N]CC(=O)O)c1 + [H] | 109.3 |
| cyclopropyl | O=C(O)CNC(=O)c1cccc(C2CC2)c1 | O=C(O)C[N]C(=O)c1cccc(C2CC2)c1 + [H] | 109.4 |
| formyl | O=Cc1cccc(C(=O)NCC(=O)O)c1 | O=Cc1cccc(C(=O)[N]CC(=O)O)c1 + [H] | 109.4 |
| vinyl | C=Cc1cccc(C(=O)NCC(=O)O)c1 | C=Cc1cccc(C(=O)[N]CC(=O)O)c1 + [H] | 109.5 |
| trifluoromethyl | O=C(O)CNC(=O)c1cccc(C(F)(F)F)c1 | O=C(O)C[N]C(=O)c1cccc(C(F)(F)F)c1 + [H] | 109.7 |
| methylsulfonyl | CS(=O)(=O)c1cccc(C(=O)NCC(=O)O)c1 | CS(=O)(=O)c1cccc(C(=O)[N]CC(=O)O)c1 + [H] | 109.9 |
| cyano | N#Cc1cccc(C(=O)NCC(=O)O)c1 | N#Cc1cccc(C(=O)[N]CC(=O)O)c1 + [H] | 109.9 |
| ethynyl | C#Cc1cccc(C(=O)NCC(=O)O)c1 | C#Cc1cccc(C(=O)[N]CC(=O)O)c1 + [H] | 110.4 |

**Proton affinity**

| substituent | molecule | product | proton affinity (kcal/mol) |
| --- | --- | --- | --- |
| fluoromethyl | O=CCC(O)CF | O=CCC([OH2+])CF | 195.0 |
| acetyl | CC(=O)C(O)CC=O | CC(=O)C([OH2+])CC=O | 199.1 |
| propynyl | CC#CC(O)CC=O | CC#CC([OH2+])CC=O | 200.8 |
| ethyl | CCC(O)CC=O | CCC([OH2+])CC=O | 201.6 |
| isopropenyl | C=C(C)C(O)CC=O | C=C(C)C([OH2+])CC=O | 201.8 |
| 2-thienyl | O=CCC(O)c1cccs1 | O=CCC([OH2+])c1cccs1 | 201.8 |
| phenyl | O=CCC(O)c1ccccc1 | O=CCC([OH2+])c1ccccc1 | 202.3 |
| cyclobutyl | O=CCC(O)C1CCC1 | O=CCC([OH2+])C1CCC1 | 202.7 |
| allyl | C=CCC(O)CC=O | C=CCC([OH2+])CC=O | 202.8 |
| cyclopropyl | O=CCC(O)C1CC1 | O=CCC([OH2+])C1CC1 | 203.1 |
| benzyl | O=CCC(O)Cc1ccccc1 | O=CCC([OH2+])Cc1ccccc1 | 205.0 |
| 4-methoxyphenyl | COc1ccc(C(O)CC=O)cc1 | COc1ccc(C([OH2+])CC=O)cc1 | 205.5 |
| 4-aminophenyl | Nc1ccc(C(O)CC=O)cc1 | Nc1ccc(C([OH2+])CC=O)cc1 | 207.8 |

| substituent | molecule | product | proton affinity (kcal/mol) |
| --- | --- | --- | --- |
| cyano | CC(C)COC(=O)NCC#N | CC(C)C[OH+]C(=O)NCC#N | 175.9 |
| chloro | CC(C)COC(=O)NCCl | CC(C)C[OH+]C(=O)NCCl | 178.4 |
| bromo | CC(C)COC(=O)NCBr | CC(C)C[OH+]C(=O)NCBr | 178.6 |
| trifluoromethyl | CC(C)COC(=O)NCC(F)(F)F | CC(C)C[OH+]C(=O)NCC(F)(F)F | 178.6 |
| mercapto | CC(C)COC(=O)NCS | CC(C)C[OH+]C(=O)NCS | 181.0 |
| fluoro | CC(C)COC(=O)NCF | CC(C)C[OH+]C(=O)NCF | 181.2 |
| ethynyl | C#CCNC(=O)OCC(C)C | C#CCNC(=O)[OH+]CC(C)C | 183.7 |
| H | CNC(=O)OCC(C)C | CNC(=O)[OH+]CC(C)C | 185.6 |
| vinyl | C=CCNC(=O)OCC(C)C | C=CCNC(=O)[OH+]CC(C)C | 186.5 |
| methyl | CCNC(=O)OCC(C)C | CCNC(=O)[OH+]CC(C)C | 186.7 |
| ethyl | CCCNC(=O)OCC(C)C | CCCNC(=O)[OH+]CC(C)C | 187.0 |
| isopropyl | CC(C)CNC(=O)OCC(C)C | CC(C)CNC(=O)[OH+]CC(C)C | 187.5 |
| tert-butyl | CC(C)COC(=O)NCC(C)(C)C | CC(C)C[OH+]C(=O)NCC(C)(C)C | 188.0 |
| cyclopropyl | CC(C)COC(=O)NCC1CC1 | CC(C)C[OH+]C(=O)NCC1CC1 | 188.2 |
| hydroxy | CC(C)COC(=O)NCO | CC(C)C[OH+]C(=O)NCO | 188.5 |
| formyl | CC(C)COC(=O)NCC=O | CC(C)C[OH+]C(=O)NCC=O | 192.0 |
| methylthio | CSCNC(=O)OCC(C)C | CSCNC(=O)[OH+]CC(C)C | 193.2 |
| phenyl | CC(C)COC(=O)NCc1ccccc1 | CC(C)C[OH+]C(=O)NCc1ccccc1 | 193.9 |
| methoxy | COCNC(=O)OCC(C)C | COCNC(=O)[OH+]CC(C)C | 193.9 |
| benzyl | CC(C)COC(=O)NCCc1ccccc1 | CC(C)C[OH+]C(=O)NCCc1ccccc1 | 196.9 |
| hydroxymethyl | CC(C)COC(=O)NCCO | CC(C)C[OH+]C(=O)NCCO | 200.1 |